## Computed proton affinities (isolated molecules, 298.15 K, machine-learned potential, ±0.5 kcal/mol)

### C=CCCC(=N)CCl

ion formed: atom, proton affinity (kcal/mol)
- C=CCCC(=[NH2+])CCl: N, 226.0

### COC(O)CB(O)O

- C[OH+]C(O)CB(O)O: O, 203.3
- COC(O)CB(O)[OH2+]: O, 183.3

### COC(=O)CC=NCCc1ccccc1

- COC(=O)CC=[NH+]CCc1ccccc1: N, 231.0
- C[OH+]C(=O)CC=NCCc1ccccc1: O, 186.2

### CN(C)C1CCCCC1[N+](=O)[O-]

- C[NH+](C)C1CCCCC1[N+](=O)[O-]: N, 228.8

### Cc1cc(C#N)no1

- Cc1cc(C#N)[nH+]o1: N, 193.5
- Cc1cc(C#[NH+])no1: N, 184.4

### FC(F)c1cnnn1C=Nc1ccsn1

- FC(F)c1c[nH+]nn1C=Nc1ccsn1: N, 212.4
- FC(F)c1cnnn1C=Nc1ccs[nH+]1: N, 211.8
- FC(F)c1cnnn1C=[NH+]c1ccsn1: N, 211.4
- FC(F)c1cn[nH+]n1C=Nc1ccsn1: N, 208.0

### CCc1cccc2cc(C(N)=O)[nH]c12

- CCc1cccc2cc(C(N)=[OH+])[nH]c12: O, 212.2